Calculated conformers of CC(C)(C)[C@H]1CCC[C@H]2C[C@@H](Cl)CC[C@@H]21 (isolated molecules, atoms numbered as in the SMILES, hydrogens last, from a machine-learned potential, ±0.004 eV):

conformer: shape | ΔE (eV)
- 1: C1-C2-C5-C6 35°; C2 on C5 equatorial; C10 on C9 equatorial; C14 on C15 equatorial; C8 on C9 equatorial; Cl12 on C11 equatorial; C5 on C15 equatorial | 0.000
- 2: C1-C2-C5-C6 -64° | 0.132
- 3: C1-C2-C5-C6 162° | 0.227
- 4: C1-C2-C5-C6 155° | 0.253